## Reaction thermochemistry (calculated, isolated molecules, 298.15 K, ±4 kJ/mol)

reaction	type	ΔH (kJ/mol)	ΔG (kJ/mol)
CS(=O)(=O)c1ccc([N+](=O)[O-])s1 + chlorine (ClCl) -> O=[N+]([O-])c1ccc(S(=O)(=O)CCl)s1 + hydrogen chloride (Cl)	chlorination of a saturated carbon	-95	-91
CS(=O)(=O)c1ccc([N+](=O)[O-])s1 + chlorine (ClCl) -> CS(=O)(=O)c1cc(Cl)c([N+](=O)[O-])s1 + hydrogen chloride (Cl)	chlorination of the aromatic ring	-95	-93
CS(=O)(=O)c1ccc([N+](=O)[O-])s1 + nitric acid (O[N+](=O)[O-]) -> CS(=O)(=O)c1cc([N+](=O)[O-])c([N+](=O)[O-])s1 + water (O)	nitration of the aromatic ring with nitric acid	-66	-61
CS(=O)(=O)c1ccc([N+](=O)[O-])s1 + chlorine (ClCl) -> CS(=O)(=O)c1sc([N+](=O)[O-])cc1Cl + hydrogen chloride (Cl)	chlorination of the aromatic ring	-104	-101
CS(=O)(=O)c1ccc([N+](=O)[O-])s1 + 3 hydrogen ([H][H]) -> CS(=O)(=O)c1ccc(N)s1 + 2 water (O)	reduction of the nitro group with hydrogen	-474	-462
CS(=O)(=O)c1ccc([N+](=O)[O-])s1 + nitric acid (O[N+](=O)[O-]) -> CS(=O)(=O)c1sc([N+](=O)[O-])cc1[N+](=O)[O-] + water (O)	nitration of the aromatic ring with nitric acid	-88	-81
C=Cc1cccc(-c2ccc(C)cc2)c1 + bromine (BrBr) -> Cc1ccc(-c2cccc(C(Br)CBr)c2)cc1	addition of bromine to the C=C bond	-112	-62
C=Cc1cccc(-c2ccc(C)cc2)c1 + water (O) -> Cc1ccc(-c2cccc(C(C)O)c2)cc1	addition of water to the C=C bond	-41	6
C=Cc1cccc(-c2ccc(C)cc2)c1 + 1,3-butadiene (C=CC=C) -> Cc1ccc(-c2cccc(C3CC=CCC3)c2)cc1	Diels-Alder reaction with 1,3-butadiene	-157	-94
C=Cc1cccc(-c2ccc(C)cc2)c1 + hydrogen bromide (Br) -> Cc1ccc(-c2cccc(C(C)Br)c2)cc1	addition of hydrogen bromide to the C=C bond	-70	-23
C=Cc1cccc(-c2ccc(C)cc2)c1 + chlorine (ClCl) -> C=Cc1cccc(-c2ccc(C)cc2Cl)c1 + hydrogen chloride (Cl)	chlorination of the aromatic ring	-117	-114
C=Cc1cccc(-c2ccc(C)cc2)c1 + water (O) -> Cc1ccc(-c2cccc(CCO)c2)cc1	addition of water to the C=C bond	-32	16
C=Cc1cccc(-c2ccc(C)cc2)c1 + nitric acid (O[N+](=O)[O-]) -> C=Cc1cccc(-c2ccc(C)cc2)c1[N+](=O)[O-] + water (O)	nitration of the aromatic ring with nitric acid	-104	-98
C=Cc1cccc(-c2ccc(C)cc2)c1 + nitric acid (O[N+](=O)[O-]) -> C=Cc1cc(-c2ccc(C)cc2)ccc1[N+](=O)[O-] + water (O)	nitration of the aromatic ring with nitric acid	-112	-105